Length of the N-S bond by substituent, calculated (isolated molecules)

substituent	molecule	length of the N-S bond (Å)
hydroxymethyl	O=S(=O)(CS)NCCO	1.610
tert-butyl	CC(C)(C)CNS(=O)(=O)CS	1.622
cyclopropyl	O=S(=O)(CS)NCC1CC1	1.623
H	CNS(=O)(=O)CS	1.623
methylthio	CSCNS(=O)(=O)CS	1.624
methyl	CCNS(=O)(=O)CS	1.624
vinyl	C=CCNS(=O)(=O)CS	1.624
amino	NCNS(=O)(=O)CS	1.626
dimethylamino	CN(C)CNS(=O)(=O)CS	1.627
carboxy	O=C(O)CNS(=O)(=O)CS	1.631
ethynyl	C#CCNS(=O)(=O)CS	1.631
carbamoyl	NC(=O)CNS(=O)(=O)CS	1.632
hydroxy	O=S(=O)(CS)NCO	1.633
methylsulfonyl	CS(=O)(=O)CNS(=O)(=O)CS	1.635
mercapto	O=S(=O)(CS)NCS	1.636
cyano	N#CCNS(=O)(=O)CS	1.639
chloro	O=S(=O)(CS)NCCl	1.639
bromo	O=S(=O)(CS)NCBr	1.641
acetoxy	CC(=O)OCNS(=O)(=O)CS	1.641
fluoro	O=S(=O)(CS)NCF	1.642